## Conformers (calculated, isolated molecules, atoms numbered as in the SMILES, hydrogens last, ±0.4 kJ/mol)

### CN[C@]1(B(O)O)[C@H](NCc2c[nH]nn2)C[C@@]1(OCO)C(C)=O

conformer: shape | relative energy (kJ/mol)
1: C1-N2-C3-B4 -71°; N2-C3-B4-O5 159°; C3-B4-O5-H27 174°; C3-B4-O6-H28 4°; C3-C7-N8-C9 -174°; hydrogen bond O6-H···N2 2.27 Å | 0.0
2: C1-N2-C3-B4 -63°; N2-C3-B4-O5 -58°; C3-B4-O5-H27 0°; C3-B4-O6-H28 176°; C3-C7-N8-C9 106°; hydrogen bond O5-H···N14 1.91 Å | 2.5
3: C1-N2-C3-B4 -77°; N2-C3-B4-O5 -23°; C3-B4-O5-H27 5°; C3-B4-O6-H28 175°; C3-C7-N8-C9 80°; hydrogen bond O5-H···N2 2.12 Å; hydrogen bond N8-H···O17 2.29 Å | 10.5
4: C1-N2-C3-B4 24°; N2-C3-B4-O5 -90°; C3-B4-O5-H27 0°; C3-B4-O6-H28 180°; C3-C7-N8-C9 -174°; hydrogen bond N2-H···O17 2.11 Å | 14.7
5: C1-N2-C3-B4 -67°; N2-C3-B4-O5 175°; C3-B4-O5-H27 179°; C3-B4-O6-H28 11°; C3-C7-N8-C9 89° | 40.3

### CN[C@]1(B(O)O)[C@@H](NCc2c[nH]nn2)C[C@@]1(OCO)C(C)=O

1: C1-N2-C3-B4 -78°; N2-C3-B4-O5 161°; C3-B4-O5-H27 177°; C3-B4-O6-H28 2°; C3-C7-N8-C9 -112°; hydrogen bond O6-H···N2 2.07 Å | 0.0
2: C1-N2-C3-B4 82°; N2-C3-B4-O5 -161°; C3-B4-O5-H27 -175°; C3-B4-O6-H28 -4°; C3-C7-N8-C9 176°; hydrogen bond N2-H···O17 2.11 Å; hydrogen bond O6-H···N2 2.10 Å; hydrogen bond N8-H···O5 2.20 Å | 2.8
3: C1-N2-C3-B4 -73°; N2-C3-B4-O5 -25°; C3-B4-O5-H27 2°; C3-B4-O6-H28 176°; C3-C7-N8-C9 166°; hydrogen bond O5-H···N2 2.23 Å | 2.9
4: C1-N2-C3-B4 -62°; N2-C3-B4-O5 -26°; C3-B4-O5-H27 2°; C3-B4-O6-H28 178°; C3-C7-N8-C9 179°; hydrogen bond O19-H···O22 2.24 Å | 8.1
5: C1-N2-C3-B4 -67°; N2-C3-B4-O5 -30°; C3-B4-O5-H27 -174°; C3-B4-O6-H28 170°; C3-C7-N8-C9 169°; hydrogen bond O19-H···O22 2.27 Å | 46.1

### CN[C@]1(B(O)O)CC[C@H](C[C@H]2CCCNCC2)C[C@H]2CCCC[C@@H]21

1: C1-N2-C3-B4 64°; N2-C3-B4-O5 18°; C3-B4-O5-H29 178°; C3-B4-O6-H30 -178°; C8-C9-C10-C11 71°; C18 on C19 equatorial; C3 on C24 equatorial | 0.0
2: C1-N2-C3-B4 65°; N2-C3-B4-O5 8°; C3-B4-O5-H29 -2°; C3-B4-O6-H30 -179°; C8-C9-C10-C11 92°; C18 on C19 equatorial; C3 on C24 equatorial | 6.0
3: C1-N2-C3-B4 -62°; N2-C3-B4-O5 167°; C3-B4-O5-H29 174°; C3-B4-O6-H30 -174°; C8-C9-C10-C11 -64° | 30.3

### CN[C@]1(B(O)O)CC[C@H](C[C@H]2CCCNCC2)C[C@@H]2CCCC[C@@H]21

1: C1-N2-C3-B4 72°; N2-C3-B4-O5 -157°; C3-B4-O5-H29 -176°; C3-B4-O6-H30 -5°; C8-C9-C10-C11 179°; C18 on C19 axial; C3 on C24 equatorial; hydrogen bond O6-H···N2 2.08 Å | 0.0
2: C1-N2-C3-B4 70°; N2-C3-B4-O5 -155°; C3-B4-O5-H29 5°; C3-B4-O6-H30 -6°; C8-C9-C10-C11 59°; C18 on C19 axial; C3 on C24 equatorial; hydrogen bond O6-H···N2 2.20 Å | 4.8
3: C1-N2-C3-B4 58°; N2-C3-B4-O5 39°; C3-B4-O5-H29 177°; C3-B4-O6-H30 6°; C8-C9-C10-C11 63°; C18 on C19 axial; C3 on C24 equatorial | 5.5
4: C1-N2-C3-B4 59°; N2-C3-B4-O5 -149°; C3-B4-O5-H29 -175°; C3-B4-O6-H30 177°; C8-C9-C10-C11 54°; C18 on C19 axial; C3 on C24 equatorial | 9.5
5: C1-N2-C3-B4 47°; N2-C3-B4-O5 72°; C3-B4-O5-H29 -174°; C3-B4-O6-H30 174°; C8-C9-C10-C11 57°; C18 on C19 axial; C3 on C24 equatorial | 15.2